# Reaction energies, calculated (gas phase, 298.15 K, from a machine-learned potential, ±1 kcal/mol)

| reaction | type | heat of reaction (kcal/mol) | Gibbs energy of reaction (kcal/mol) | log10 K |
| --- | --- | --- | --- | --- |
| CC(=O)Nc1ccc2ccc(C(F)(F)F)nc2c1 + ClCl ⇌ CC(=O)Nc1ccc2c(Cl)cc(C(F)(F)F)nc2c1 + Cl | chlorination of the aromatic ring | -28.6 | -28.0 | 20.5 |
| CC(=O)Nc1ccc2ccc(C(F)(F)F)nc2c1 + O[N+](=O)[O-] ⇌ CC(=O)Nc1ccc2cc([N+](=O)[O-])c(C(F)(F)F)nc2c1 + O | nitration of the aromatic ring with nitric acid | -20.9 | -19.1 | 14.0 |
| CC(=O)Nc1ccc2ccc(C(F)(F)F)nc2c1 + O[N+](=O)[O-] ⇌ CC(=O)Nc1cc([N+](=O)[O-])c2ccc(C(F)(F)F)nc2c1 + O | nitration of the aromatic ring with nitric acid | -25.1 | -23.7 | 17.3 |
| CC(=O)Nc1ccc2ccc(C(F)(F)F)nc2c1 + C ⇌ CC + O=CNc1ccc2ccc(C(F)(F)F)nc2c1 | exchange of groups with methane | 8.9 | 8.8 | -6.5 |